# Conformers, calculated (gas phase, atoms numbered as in the SMILES, hydrogens last, ±0.4 kJ/mol)

## N#C[C@H]1CCCCC[C@@]1(C(=O)O)/C(O)=C\c1ccc(O)cc1

{"conformer": "1", "shape": "C8-C9-C10-O11 -113°; C9-C10-O12-H34 -177°; C8-C9-C13-O14 24°; C9-C13-O14-H35 170°; C13-C15-C16-C17 -80°", "energy_above_the_lowest_kj_per_mol": 0.0}
{"conformer": "2", "shape": "C8-C9-C10-O11 -114°; C9-C10-O12-H34 -179°; C8-C9-C13-O14 -166°; C9-C13-O14-H35 -175°; C13-C15-C16-C17 -86°", "energy_above_the_lowest_kj_per_mol": 0.8}
{"conformer": "3", "shape": "C8-C9-C10-O11 -115°; C9-C10-O12-H34 -180°; C8-C9-C13-O14 33°; C9-C13-O14-H35 164°; C13-C15-C16-C17 109°", "energy_above_the_lowest_kj_per_mol": 4.5}
{"conformer": "4", "shape": "C8-C9-C10-O11 -115°; C9-C10-O12-H34 -180°; C8-C9-C13-O14 37°; C9-C13-O14-H35 163°; C13-C15-C16-C17 -67°", "energy_above_the_lowest_kj_per_mol": 4.6}
{"conformer": "5", "shape": "C8-C9-C10-O11 -115°; C9-C10-O12-H34 -179°; C8-C9-C13-O14 33°; C9-C13-O14-H35 164°; C13-C15-C16-C17 110°", "energy_above_the_lowest_kj_per_mol": 6.0}

## N#C[C@H]1CCCCC[C@H]1C(=O)O

{"conformer": "1", "shape": "C8-C9-C10-O11 -2°; C9-C10-O12-H25 -179°", "energy_above_the_lowest_kj_per_mol": 0.0}
{"conformer": "2", "shape": "C8-C9-C10-O11 -5°; C9-C10-O12-H25 179°", "energy_above_the_lowest_kj_per_mol": 1.3}
{"conformer": "3", "shape": "C8-C9-C10-O11 -16°; C9-C10-O12-H25 176°", "energy_above_the_lowest_kj_per_mol": 3.3}
{"conformer": "4", "shape": "C8-C9-C10-O11 109°; C9-C10-O12-H25 179°", "energy_above_the_lowest_kj_per_mol": 4.0}
{"conformer": "5", "shape": "C8-C9-C10-O11 -165°; C9-C10-O12-H25 176°", "energy_above_the_lowest_kj_per_mol": 5.0}

## N#C[C@H]1CCCCC[C@@H]1C(=O)O

{"conformer": "1", "shape": "C8-C9-C10-O11 -127°; C9-C10-O12-H25 179°", "energy_above_the_lowest_kj_per_mol": 0.0}
{"conformer": "2", "shape": "C8-C9-C10-O11 -98°; C9-C10-O12-H25 -178°", "energy_above_the_lowest_kj_per_mol": 0.9}
{"conformer": "3", "shape": "C8-C9-C10-O11 -99°; C9-C10-O12-H25 -178°", "energy_above_the_lowest_kj_per_mol": 1.0}
{"conformer": "4", "shape": "C8-C9-C10-O11 -80°; C9-C10-O12-H25 -178°", "energy_above_the_lowest_kj_per_mol": 7.4}
{"conformer": "5", "shape": "C8-C9-C10-O11 82°; C9-C10-O12-H25 179°", "energy_above_the_lowest_kj_per_mol": 8.3}

## N#C[C@H]1CCCCCC[C@]1(O)CO

{"conformer": "1", "shape": "C9-C10-O11-H27 -143°; C9-C10-C12-O13 154°; C10-C12-O13-H30 83°; hydrogen bond O11-H···O13 2.01 Å; hydrogen bond O13-H···N1 2.25 Å", "energy_above_the_lowest_kj_per_mol": 0.0}
{"conformer": "2", "shape": "C9-C10-O11-H27 47°; C9-C10-C12-O13 58°; C10-C12-O13-H30 52°", "energy_above_the_lowest_kj_per_mol": 3.7}
{"conformer": "3", "shape": "C9-C10-O11-H27 177°; C9-C10-C12-O13 -58°; C10-C12-O13-H30 -177°", "energy_above_the_lowest_kj_per_mol": 4.7}
{"conformer": "4", "shape": "C9-C10-O11-H27 78°; C9-C10-C12-O13 172°; C10-C12-O13-H30 -52°", "energy_above_the_lowest_kj_per_mol": 6.2}
{"conformer": "5", "shape": "C9-C10-O11-H27 173°; C9-C10-C12-O13 58°; C10-C12-O13-H30 47°; hydrogen bond O13-H···O11 2.30 Å", "energy_above_the_lowest_kj_per_mol": 7.1}

## N#C[C@H]1CCCCCC[C@@]1(O)CO

{"conformer": "1", "shape": "C9-C10-O11-H27 157°; C9-C10-C12-O13 -176°; C10-C12-O13-H30 176°; hydrogen bond O11-H···O13 2.16 Å", "energy_above_the_lowest_kj_per_mol": 0.0}
{"conformer": "2", "shape": "C9-C10-O11-H27 159°; C9-C10-C12-O13 -176°; C10-C12-O13-H30 179°; hydrogen bond O11-H···O13 2.19 Å", "energy_above_the_lowest_kj_per_mol": 2.8}
{"conformer": "3", "shape": "C9-C10-O11-H27 77°; C9-C10-C12-O13 -70°; C10-C12-O13-H30 -173°; hydrogen bond O11-H···O13 2.10 Å", "energy_above_the_lowest_kj_per_mol": 5.8}
{"conformer": "4", "shape": "C9-C10-O11-H27 37°; C9-C10-C12-O13 -173°; C10-C12-O13-H30 50°", "energy_above_the_lowest_kj_per_mol": 6.8}
{"conformer": "5", "shape": "C9-C10-O11-H27 36°; C9-C10-C12-O13 -171°; C10-C12-O13-H30 47°; hydrogen bond O13-H···O11 2.22 Å", "energy_above_the_lowest_kj_per_mol": 7.6}

## N#C[C@H]1CCCCCC[C@@H]1C(F)(F)F

{"conformer": "1", "shape": "C9-C10-C11-F12 -60°", "energy_above_the_lowest_kj_per_mol": 0.0}
{"conformer": "2", "shape": "C9-C10-C11-F12 62°", "energy_above_the_lowest_kj_per_mol": 4.6}
{"conformer": "3", "shape": "C9-C10-C11-F12 177°", "energy_above_the_lowest_kj_per_mol": 5.2}
{"conformer": "4", "shape": "C9-C10-C11-F12 176°", "energy_above_the_lowest_kj_per_mol": 6.0}
{"conformer": "5", "shape": "C9-C10-C11-F12 174°", "energy_above_the_lowest_kj_per_mol": 9.8}